## Calculated proton affinities (isolated molecules, 298.15 K, machine-learned potential, ±0.02 eV)

### O=C(NCS(=O)(=O)C1CCCCC1CO)c1ccccc1

ion formed: atom, proton affinity (eV)
- O=S(=O)(CNC(=[OH+])c1ccccc1)C1CCCCC1CO: O, 9.375

### C=CCC(C=C)CC(C=C)N(C)C

- C=CCC(C=C)CC(C=C)[NH+](C)C: N, 10.235

### CCc1cnc(CO)nc1

- CCc1cnc(CO)[nH+]c1: N, 9.712

### CC(=O)C(=O)C[SiH3]

- CC(=O)C(=[OH+])C[SiH3]: O, 8.500
- CC(=[OH+])C(=O)C[SiH3]: O, 8.307

### COC(=O)c1coc([N+](=O)[O-])n1

- COC(=O)c1coc([N+](=O)[O-])[nH+]1: N, 8.507
- COC(=[OH+])c1coc([N+](=O)[O-])n1: O, 8.411
- C[OH+]C(=O)c1coc([N+](=O)[O-])n1: O, 7.607

### O=CC1CCCC(O)O1

- O=CC1CCCC(O)[OH+]1: O, 8.604
- OC1CCCC(C=[OH+])O1: O, 8.598

### ONc1ncc(Br)cn1

- ONc1ncc(Br)c[nH+]1: N, 9.386
- O[NH2+]c1ncc(Br)cn1: N, 8.761

### C[Si](C)(C)CNC(=O)CN

- C[Si](C)(C)CNC(=[OH+])CN: O, 9.783
- C[Si](C)(C)CNC(=O)C[NH3+]: N, 9.706

### CSc1ccnc(CO)c1

- CSc1cc[nH+]c(CO)c1: N, 10.087
- C[SH+]c1ccnc(CO)c1: S, 8.413

### NC1CCCC(N)O1

- NC1CCCC([NH3+])O1: N, 9.489